Computed positions (Å), relaxed molecules. Atoms in the order of the SMILES, hydrogens last

# O=C(O)Cc1nccc(-c2ccncc2)n1

Positions:
O1 0.564 -3.508 -0.356
C2 -0.631 -3.618 -0.300
O3 -1.248 -4.756 0.077
C4 -1.637 -2.544 -0.626
C5 -0.953 -1.286 -1.063
N6 -0.767 -1.127 -2.375
C7 -0.104 -0.028 -2.734
C8 0.356 0.902 -1.817
C9 0.082 0.656 -0.474
C10 0.502 1.579 0.605
C11 0.801 2.918 0.357
C12 1.186 3.727 1.419
N13 1.296 3.300 2.678
C14 1.006 2.015 2.903
C15 0.606 1.125 1.916
N16 -0.572 -0.448 -0.099
H17 -0.550 -5.394 0.267
H18 -2.289 -2.917 -1.412
H19 -2.234 -2.363 0.266
H20 0.065 0.107 -3.795
H21 0.911 1.769 -2.139
H22 0.716 3.343 -0.632
H23 1.414 4.771 1.249
H24 1.099 1.681 3.929
H25 0.379 0.097 2.151

Bonds of each atom but hydrogen, with their lengths:
O1: C2 1.201
C2: O1 1.201, O3 1.348, C4 1.507
O3: C2 1.348, H17 0.965
C4: C2 1.507, C5 1.497, H18 1.087, H19 1.089
C5: C4 1.497, N6 1.335, N16 1.333
N6: C5 1.335, C7 1.333
C7: N6 1.333, C8 1.385, H20 1.083
C8: C7 1.385, C9 1.393, H21 1.079
C9: C8 1.393, C10 1.481, N16 1.337
C10: C9 1.481, C11 1.394, C15 1.391
C11: C10 1.394, C12 1.389, H22 1.080
C12: C11 1.389, N13 1.334, H23 1.082
N13: C12 1.334, C14 1.336
C14: N13 1.336, C15 1.388, H24 1.083
C15: C10 1.391, C14 1.388, H25 1.079
N16: C5 1.333, C9 1.337

Double bond: O1=C2
Aromatic bonds: C5:N6, C5:N16, N6:C7, C7:C8, C8:C9, C9:N16, C10:C11, C10:C15, C11:C12, C12:N13, N13:C14, C14:C15

Angles: O1–C2–O3 123°, O1–C2–C4 126°, O3–C2–C4 111°, C2–C4–C5 111°, C4–C5–N6 117°, C4–C5–N16 117°, N6–C5–N16 127°, C5–N6–C7 116°, N6–C7–C8 123°, C7–C8–C9 117°, C8–C9–C10 122°, C8–C9–N16 121°, C10–C9–N16 117°, C9–C10–C11 122°, C9–C10–C15 120°, C11–C10–C15 118°, C10–C11–C12 119°, C11–C12–N13 124°, C12–N13–C14 117°, N13–C14–C15 124°, C10–C15–C14 119°, C5–N16–C9 117°

# O=C1NC(=O)[C@@H](c2ccc(Cl)cc2)[C@@H]1O

Positions:
O1 3.619 -1.970 0.603
C2 2.523 -1.502 0.779
N3 1.867 -1.353 1.980
C4 0.535 -0.969 1.850
O5 -0.205 -0.749 2.771
C6 0.220 -0.937 0.357
C7 -0.689 0.169 -0.092
C8 -1.478 -0.019 -1.226
C9 -2.279 1.003 -1.718
C10 -2.288 2.227 -1.062
Cl11 -3.285 3.506 -1.663
C12 -1.514 2.437 0.071
C13 -0.718 1.406 0.551
C14 1.601 -0.954 -0.301
O15 1.620 -1.745 -1.457
H16 2.280 -1.573 2.872
H17 -0.243 -1.904 0.134
H18 -1.460 -0.974 -1.735
H19 -2.890 0.856 -2.595
H20 -1.544 3.393 0.572
H21 -0.133 1.568 1.446
H22 1.921 0.073 -0.511
H23 2.539 -1.988 -1.622

Bonds of each atom but hydrogen, with their lengths:
O1: C2 1.205
C2: O1 1.205, N3 1.377, C14 1.522
N3: C2 1.377, C4 1.392, H16 1.007
C4: N3 1.392, O5 1.202, C6 1.526
O5: C4 1.202
C6: C4 1.526, C7 1.500, C14 1.530, H17 1.095
C7: C6 1.500, C8 1.394, C13 1.394
C8: C7 1.394, C9 1.389, H18 1.082
C9: C8 1.389, C10 1.389, H19 1.079
C10: C9 1.389, Cl11 1.729, C12 1.388
Cl11: C10 1.729
C12: C10 1.388, C13 1.388, H20 1.080
C13: C7 1.394, C12 1.388, H21 1.081
C14: C2 1.522, C6 1.530, O15 1.401, H22 1.096
O15: C14 1.401, H23 0.965

Double bonds: O1=C2, C4=O5
Aromatic bonds: C7:C8, C7:C13, C8:C9, C9:C10, C10:C12, C12:C13

Angles: O1–C2–N3 127°, O1–C2–C14 126°, N3–C2–C14 107°, C2–N3–C4 114°, N3–C4–O5 125°, N3–C4–C6 107°, O5–C4–C6 128°, C4–C6–C7 116°, C4–C6–C14 104°, C7–C6–C14 115°, C6–C7–C8 119°, C6–C7–C13 122°, C8–C7–C13 119°, C7–C8–C9 121°, C8–C9–C10 119°, C9–C10–Cl11 119°, C9–C10–C12 121°, Cl11–C10–C12 120°, C10–C12–C13 119°, C7–C13–C12 121°, C2–C14–C6 104°, C2–C14–O15 112°, C6–C14–O15 112°

# COC(=O)C(=O)/C=C/[C@@H](O)c1ccc(Cl)cc1

Positions:
C1 4.731 -0.597 3.556
O2 4.158 -0.552 2.244
C3 2.835 -0.650 2.227
O4 2.135 -0.769 3.201
C5 2.270 -0.590 0.800
O6 2.989 -0.305 -0.131
C7 0.829 -0.891 0.694
C8 0.244 -0.886 -0.506
C9 -1.204 -1.168 -0.743
O10 -1.799 -1.523 0.492
C11 -1.878 0.035 -1.371
C12 -2.307 0.004 -2.693
C13 -2.928 1.110 -3.265
C14 -3.121 2.246 -2.494
Cl15 -3.905 3.623 -3.190
C16 -2.698 2.300 -1.170
C17 -2.073 1.192 -0.616
H18 4.476 -1.535 4.044
H19 5.802 -0.519 3.406
H20 4.362 0.230 4.155
H21 0.283 -1.123 1.595
H22 0.837 -0.649 -1.384
H23 -1.272 -2.002 -1.452
H24 -2.746 -1.596 0.352
H25 -2.161 -0.889 -3.286
H26 -3.266 1.092 -4.291
H27 -2.857 3.196 -0.592
H28 -1.736 1.218 0.412

Bonds of each atom but hydrogen, with their lengths:
C1: O2 1.432, H18 1.088, H19 1.084, H20 1.086
O2: C1 1.432, C3 1.327
C3: O2 1.327, O4 1.205, C5 1.536
O4: C3 1.205
C5: C3 1.536, O6 1.210, C7 1.476
O6: C5 1.210
C7: C5 1.476, C8 1.335, H21 1.079
C8: C7 1.335, C9 1.494, H22 1.086
C9: C8 1.494, O10 1.416, C11 1.515, H23 1.097
O10: C9 1.416, H24 0.960
C11: C9 1.515, C12 1.390, C17 1.395
C12: C11 1.390, C13 1.391, H25 1.082
C13: C12 1.391, C14 1.386, H26 1.080
C14: C13 1.386, Cl15 1.731, C16 1.391
Cl15: C14 1.731
C16: C14 1.391, C17 1.388, H27 1.078
C17: C11 1.395, C16 1.388, H28 1.082

Double bonds: C3=O4, C5=O6, C7=C8
Aromatic bonds: C11:C12, C11:C17, C12:C13, C13:C14, C14:C16, C16:C17

Angles: C1–O2–C3 114°, O2–C3–O4 125°, O2–C3–C5 112°, O4–C3–C5 123°, C3–C5–O6 120°, C3–C5–C7 115°, O6–C5–C7 125°, C5–C7–C8 119°, C7–C8–C9 125°, C8–C9–O10 108°, C8–C9–C11 110°, O10–C9–C11 112°, C9–C11–C12 121°, C9–C11–C17 120°, C12–C11–C17 119°, C11–C12–C13 121°, C12–C13–C14 119°, C13–C14–Cl15 119°, C13–C14–C16 121°, Cl15–C14–C16 119°, C14–C16–C17 119°, C11–C17–C16 121°

# CS[C@@H](O)/C=C\C(=O)c1ccncc1

Positions:
C1 -1.646 -1.769 -2.341
S2 -3.310 -1.631 -1.670
C3 -2.942 -1.128 0.061
O4 -2.291 -2.075 0.827
C5 -2.332 0.234 -0.039
C6 -1.060 0.667 0.068
C7 0.157 -0.117 0.327
O8 0.205 -1.341 0.286
C9 1.418 0.635 0.622
C10 2.637 -0.015 0.457
C11 3.806 0.672 0.750
N12 3.834 1.930 1.203
C13 2.660 2.539 1.373
C14 1.433 1.945 1.092
H15 -1.142 -0.804 -2.360
H16 -1.060 -2.485 -1.769
H17 -1.762 -2.133 -3.359
H18 -3.944 -1.013 0.475
H19 -1.343 -2.035 0.613
H20 -3.069 0.992 -0.280
H21 -0.903 1.727 -0.077
H22 2.661 -1.036 0.106
H23 4.768 0.194 0.620
H24 2.698 3.552 1.751
H25 0.523 2.499 1.268

Bonds of each atom but hydrogen, with their lengths:
C1: S2 1.799, H15 1.089, H16 1.088, H17 1.087
S2: C1 1.799, C3 1.840
C3: S2 1.840, O4 1.381, C5 1.496, H18 1.090
O4: C3 1.381, H19 0.973
C5: C3 1.496, C6 1.348, H20 1.084
C6: C5 1.348, C7 1.471, H21 1.081
C7: C6 1.471, O8 1.226, C9 1.498
O8: C7 1.226
C9: C7 1.498, C10 1.391, C14 1.392
C10: C9 1.391, C11 1.387, H22 1.080
C11: C10 1.387, N12 1.337, H23 1.082
N12: C11 1.337, C13 1.333
C13: N12 1.333, C14 1.392, H24 1.082
C14: C9 1.392, C13 1.392, H25 1.080

Double bonds: C5=C6, C7=O8
Aromatic bonds: C9:C10, C9:C14, C10:C11, C11:N12, N12:C13, C13:C14

Angles: C1–S2–C3 101°, S2–C3–O4 115°, S2–C3–C5 106°, O4–C3–C5 118°, C3–C5–C6 132°, C5–C6–C7 129°, C6–C7–O8 124°, C6–C7–C9 118°, O8–C7–C9 118°, C7–C9–C10 119°, C7–C9–C14 123°, C10–C9–C14 118°, C9–C10–C11 119°, C10–C11–N12 124°, C11–N12–C13 117°, N12–C13–C14 124°, C9–C14–C13 119°

# O=C1[C@@H](c2ccc(F)cc2)CC[C@@H]1[C@H]1CO1

Positions:
O1 -1.872 -0.176 0.535
C2 -0.949 0.528 0.212
C3 0.510 0.104 0.092
C4 0.746 -1.357 -0.139
C5 0.030 -2.053 -1.114
C6 0.278 -3.396 -1.362
C7 1.254 -4.036 -0.618
F8 1.499 -5.336 -0.855
C9 1.979 -3.386 0.360
C10 1.714 -2.041 0.594
C11 1.032 1.057 -0.990
C12 0.347 2.384 -0.655
C13 -1.074 1.993 -0.223
C14 -1.613 2.888 0.858
C15 -2.476 2.437 1.945
O16 -1.072 2.660 2.163
H17 0.963 0.403 1.046
H18 -0.741 -1.549 -1.679
H19 -0.273 -3.947 -2.109
H20 2.728 -3.924 0.923
H21 2.270 -1.517 1.360
H22 2.117 1.125 -0.998
H23 0.712 0.695 -1.971
H24 0.353 3.087 -1.485
H25 0.859 2.853 0.187
H26 -1.760 2.009 -1.073
H27 -1.657 3.939 0.587
H28 -2.782 1.401 1.981
H29 -3.121 3.159 2.429

Bonds of each atom but hydrogen, with their lengths:
O1: C2 1.205
C2: O1 1.205, C3 1.524, C13 1.533
C3: C2 1.524, C4 1.498, C11 1.533, H17 1.098
C4: C3 1.498, C5 1.396, C10 1.394
C5: C4 1.396, C6 1.388, H18 1.081
C6: C5 1.388, C7 1.384, H19 1.079
C7: C6 1.384, F8 1.344, C9 1.380
F8: C7 1.344
C9: C7 1.380, C10 1.391, H20 1.080
C10: C4 1.394, C9 1.391, H21 1.082
C11: C3 1.533, C12 1.530, H22 1.087, H23 1.094
C12: C11 1.530, C13 1.536, H24 1.088, H25 1.091
C13: C2 1.533, C12 1.536, C14 1.503, H26 1.092
C14: C13 1.503, C15 1.459, O16 1.431, H27 1.086
C15: C14 1.459, O16 1.438, H28 1.081, H29 1.082
O16: C14 1.431, C15 1.438

Double bond: O1=C2
Aromatic bonds: C4:C5, C4:C10, C5:C6, C6:C7, C7:C9, C9:C10

Angles: O1–C2–C3 126°, O1–C2–C13 125°, C3–C2–C13 109°, C2–C3–C4 116°, C2–C3–C11 102°, C4–C3–C11 116°, C3–C4–C5 121°, C3–C4–C10 120°, C5–C4–C10 119°, C4–C5–C6 121°, C5–C6–C7 119°, C6–C7–F8 119°, C6–C7–C9 122°, F8–C7–C9 119°, C7–C9–C10 118°, C4–C10–C9 121°, C3–C11–C12 103°, C11–C12–C13 105°, C2–C13–C12 104°, C2–C13–C14 113°, C12–C13–C14 112°, C13–C14–C15 124°, C13–C14–O16 115°, C15–C14–O16 60°, C14–C15–O16 59°, C14–O16–C15 61°

# COS(=O)(=O)OCc1ccncc1

Positions:
C1 0.312 1.769 -1.572
O2 1.284 0.711 -1.432
S3 1.039 -0.587 -2.272
O4 0.650 -0.248 -3.586
O5 2.149 -1.416 -1.991
O6 -0.258 -1.193 -1.614
C7 -0.130 -1.817 -0.307
C8 -0.329 -0.816 0.790
C9 -1.600 -0.329 1.085
C10 -1.737 0.623 2.087
N11 -0.713 1.102 2.798
C12 0.500 0.624 2.511
C13 0.742 -0.325 1.524
H14 -0.640 1.448 -1.153
H15 0.203 2.031 -2.619
H16 0.715 2.597 -1.001
H17 0.840 -2.303 -0.245
H18 -0.917 -2.567 -0.303
H19 -2.467 -0.682 0.544
H20 -2.713 1.019 2.334
H21 1.318 1.021 3.098
H22 1.750 -0.662 1.325

Bonds of each atom but hydrogen, with their lengths:
C1: O2 1.444, H14 1.089, H15 1.085, H16 1.084
O2: C1 1.444, S3 1.565
S3: O2 1.565, O4 1.412, O5 1.414, O6 1.576
O4: S3 1.412
O5: S3 1.414
O6: S3 1.576, C7 1.454
C7: O6 1.454, C8 1.498, H17 1.087, H18 1.087
C8: C7 1.498, C9 1.393, C13 1.388
C9: C8 1.393, C10 1.389, H19 1.081
C10: C9 1.389, N11 1.335, H20 1.082
N11: C10 1.335, C12 1.335
C12: N11 1.335, C13 1.390, H21 1.082
C13: C8 1.388, C12 1.390, H22 1.081

Double bonds: S3=O4, S3=O5
Aromatic bonds: C8:C9, C8:C13, C9:C10, C10:N11, N11:C12, C12:C13

Angles: C1–O2–S3 117°, O2–S3–O4 110°, O2–S3–O5 105°, O2–S3–O6 103°, O4–S3–O5 123°, O4–S3–O6 105°, O5–S3–O6 110°, S3–O6–C7 118°, O6–C7–C8 111°, C7–C8–C9 121°, C7–C8–C13 121°, C9–C8–C13 118°, C8–C9–C10 119°, C9–C10–N11 124°, C10–N11–C12 117°, N11–C12–C13 124°, C8–C13–C12 119°